**Vibrations (calculated, isolated molecules, harmonic)**

**OC[C@H]1CC[C@@H](/N=C/[C@@H]2CN[C@H]3CCC[C@@H]23)CC1, C15H26N2O**

Frequencies (harmonic, cm-1): 14, 22, 44, 47, 72, 89, 126, 186, 196, 204, 229, 248, 282, 288, 302, 339, 371, 385, 422, 439, 472, 498, 515, 526, 540, 580, 623, 648, 665, 796, 800, 806, 832, 853, 874, 911, 922, 928, 937, 951, 959, 972, 977, 984, 999, 1017, 1028, 1047, 1061, 1069, 1082, 1098, 1102, 1111, 1114, 1127, 1145, 1152, 1167, 1173, 1182, 1200, 1214, 1224, 1230, 1244, 1254, 1263, 1286, 1290, 1296, 1310, 1315, 1326, 1329, 1335, 1339, 1347, 1354, 1363, 1370, 1372, 1382, 1384, 1391, 1398, 1403, 1423, 1439, 1460, 1487, 1492, 1494, 1496, 1497, 1509, 1512, 1519, 1532, 1721, 2930, 2938, 2966, 2976, 3004, 3021, 3024, 3034, 3034, 3038, 3038, 3042, 3044, 3052, 3056, 3066, 3081, 3085, 3086, 3097, 3098, 3100, 3103, 3110, 3542, 3861
Zero-point energy: 1051 kJ/mol
Entropy at 298.15 K (vibrations below 60 cm^-1 counted as 60): 559.0 J/(mol K)
Rotational constants (GHz): 1.095, 0.141, 0.131

**OC[C@H]1CC[C@@H](/N=C\[C@@H]2CN[C@H]3CCC[C@@H]23)CC1, C15H26N2O**

Frequencies (harmonic, cm-1): 16, 31, 37, 54, 91, 120, 129, 182, 200, 211, 220, 265, 274, 313, 324, 339, 370, 395, 417, 440, 455, 497, 531, 593, 600, 626, 659, 676, 686, 792, 798, 811, 845, 862, 866, 889, 901, 922, 926, 933, 951, 954, 967, 972, 982, 993, 1015, 1021, 1034, 1060, 1076, 1093, 1098, 1104, 1106, 1131, 1144, 1146, 1150, 1168, 1178, 1188, 1203, 1237, 1248, 1253, 1259, 1275, 1296, 1298, 1316, 1320, 1322, 1323, 1338, 1342, 1345, 1350, 1359, 1364, 1367, 1378, 1386, 1388, 1398, 1402, 1418, 1423, 1427, 1470, 1480, 1487, 1491, 1492, 1497, 1502, 1503, 1511, 1512, 1704, 2983, 3001, 3004, 3018, 3024, 3024, 3026, 3028, 3030, 3036, 3038, 3042, 3053, 3056, 3067, 3070, 3077, 3082, 3088, 3094, 3097, 3103, 3109, 3113, 3495, 3846
Zero-point energy: 1053 kJ/mol
Entropy at 298.15 K (vibrations below 60 cm^-1 counted as 60): 550.4 J/(mol K)
Rotational constants (GHz): 0.924, 0.181, 0.165

**OC[C@H]1CC[C@H](/N=C/[C@@H]2CN[C@@H]3CCC[C@@H]23)CC1, C15H26N2O**

Frequencies (harmonic, cm-1): 16, 34, 41, 62, 71, 101, 115, 140, 162, 197, 208, 230, 247, 277, 291, 310, 372, 394, 401, 436, 460, 490, 497, 532, 536, 592, 605, 616, 677, 762, 798, 804, 831, 856, 874, 898, 912, 916, 942, 955, 961, 963, 985, 991, 997, 1022, 1030, 1033, 1060, 1074, 1075, 1094, 1117, 1126, 1130, 1144, 1155, 1156, 1166, 1181, 1184, 1199, 1218, 1238, 1244, 1255, 1263, 1271, 1281, 1286, 1302, 1306, 1314, 1317, 1327, 1334, 1338, 1345, 1348, 1373, 1376, 1383, 1387, 1399, 1408, 1410, 1420, 1422, 1426, 1436, 1487, 1492, 1493, 1498, 1505, 1506, 1514, 1520, 1524, 1721, 2918, 2935, 2970, 2977, 2997, 3007, 3009, 3014, 3028, 3031, 3034, 3052, 3056, 3061, 3065, 3070, 3079, 3079, 3083, 3084, 3094, 3097, 3109, 3123, 3554, 3841
Zero-point energy: 1050 kJ/mol
Entropy at 298.15 K (vibrations below 60 cm^-1 counted as 60): 567.0 J/(mol K)
Rotational constants (GHz): 1.173, 0.133, 0.122